Conformers of C[C@H]1CCCN[C@H]1C(N)=O (computed, isolated molecules, atoms numbered as in the SMILES, hydrogens last, machine-learned potential, ±0.4 kJ/mol)

{"conformer": "1", "shape": "N6-C7-C8-N9 14°; C7-C8-N9-H23 171°; C1 on C2 axial; C8 on C7 equatorial", "relative_energy_kj_per_mol": 0.0}
{"conformer": "2", "shape": "N6-C7-C8-N9 163°; C7-C8-N9-H23 -17°; C1 on C2 axial; C8 on C7 equatorial", "relative_energy_kj_per_mol": 9.7}
{"conformer": "3", "shape": "N6-C7-C8-N9 11°; C7-C8-N9-H23 174°", "relative_energy_kj_per_mol": 23.3}
{"conformer": "4", "shape": "N6-C7-C8-N9 -20°; C7-C8-N9-H23 9°", "relative_energy_kj_per_mol": 23.7}
{"conformer": "5", "shape": "N6-C7-C8-N9 -47°; C7-C8-N9-H23 -169°; C1 on C2 axial; C8 on C7 equatorial", "relative_energy_kj_per_mol": 24.1}